Conformers (computed, gas phase, atoms numbered as in the SMILES, hydrogens last, machine-learned potential, ±0.004 eV):

**C[C@H](c1ccc2ocnc2n1)[C@H]1C[C@H](CNc2cccnc2)CS1**

conformer: shape | energy above the lowest (eV)
- 1: C1-C2-C3-C4 126°; C1-C2-C12-C13 -177°; C13-C14-C15-N16 68°; C14-C15-N16-C17 -82°; C15-N16-C17-C18 -36° | 0.000
- 2: C1-C2-C3-C4 81°; C1-C2-C12-C13 -177°; C13-C14-C15-N16 45°; C14-C15-N16-C17 174°; C15-N16-C17-C18 -25° | 0.058
- 3: C1-C2-C3-C4 -49°; C1-C2-C12-C13 -175°; C13-C14-C15-N16 67°; C14-C15-N16-C17 60°; C15-N16-C17-C18 -138° | 0.088
- 4: C1-C2-C3-C4 117°; C1-C2-C12-C13 -179°; C13-C14-C15-N16 -61°; C14-C15-N16-C17 -173°; C15-N16-C17-C18 166° | 0.105
- 5: C1-C2-C3-C4 112°; C1-C2-C12-C13 179°; C13-C14-C15-N16 64°; C14-C15-N16-C17 172°; C15-N16-C17-C18 19° | 0.107

**C[C@H](c1ccc2ocnc2n1)[C@H]1C[C@@H](CNc2cccnc2)CS1**

- 1: C1-C2-C3-C4 -49°; C1-C2-C12-C13 180°; C13-C14-C15-N16 -52°; C14-C15-N16-C17 -64°; C15-N16-C17-C18 -20°; hydrogen bond N16-H···N11 2.19 Å | 0.000
- 2: C1-C2-C3-C4 132°; C1-C2-C12-C13 59°; C13-C14-C15-N16 65°; C14-C15-N16-C17 -175°; C15-N16-C17-C18 -17° | 0.093
- 3: C1-C2-C3-C4 118°; C1-C2-C12-C13 -180°; C13-C14-C15-N16 -62°; C14-C15-N16-C17 -63°; C15-N16-C17-C18 -25° | 0.154
- 4: C1-C2-C3-C4 110°; C1-C2-C12-C13 180°; C13-C14-C15-N16 -67°; C14-C15-N16-C17 171°; C15-N16-C17-C18 -164° | 0.174
- 5: C1-C2-C3-C4 137°; C1-C2-C12-C13 65°; C13-C14-C15-N16 -60°; C14-C15-N16-C17 -63°; C15-N16-C17-C18 -25° | 0.182